## Vibrations of CC(C)(C)[C@@H]1CC[C@H](C(/C=N/O)=C/CCCc2ccno2)O1, C17H26N2O3, computed (gas phase, harmonic)

Harmonic vibrations (cm^-1): 14, 19, 23, 35, 49, 63, 78, 89, 111, 135, 151, 165, 185, 211, 228, 245, 252, 258, 268, 272, 296, 300, 342, 346, 359, 383, 398, 410, 412, 471, 480, 507, 531, 605, 629, 638, 643, 672, 699, 722, 732, 800, 812, 834, 851, 884, 908, 910, 916, 922, 934, 947, 951, 952, 961, 962, 983, 986, 998, 1006, 1018, 1026, 1036, 1045, 1049, 1087, 1091, 1097, 1116, 1132, 1174, 1180, 1193, 1212, 1218, 1248, 1261, 1267, 1275, 1289, 1300, 1303, 1312, 1329, 1332, 1347, 1361, 1364, 1375, 1385, 1388, 1397, 1400, 1402, 1416, 1430, 1466, 1480, 1483, 1488, 1489, 1492, 1494, 1496, 1504, 1512, 1518, 1520, 1527, 1643, 1646, 1700, 2988, 2989, 3026, 3028, 3033, 3035, 3045, 3055, 3058, 3070, 3089, 3098, 3100, 3101, 3103, 3108, 3109, 3115, 3122, 3124, 3139, 3153, 3159, 3252, 3280, 3842
Zero-point energy: 259.4 kcal/mol
Entropy at 298.15 K (vibrations below 60 cm^-1 counted as 60): 660.3 J/(mol K)
Rotational constants (GHz): 0.490, 0.147, 0.124